**Geometry, calculated (gas phase, Å, at the energy minimum)**

36
C10H20N4O2
H -1.795 1.783 -0.847
O 1.731 2.708 -1.461
N 2.017 1.514 -1.458
C -0.299 -2.562 0.226
H -2.927 -0.324 0.862
C -1.958 0.116 1.111
H 2.053 2.735 0.735
C 0.903 0.522 -1.376
C 1.161 -2.134 0.258
O 3.156 1.077 -1.480
N -1.489 -0.500 2.350
H 1.063 -0.723 1.867
H 1.353 -0.393 -1.744
C -1.516 0.804 -1.243
N 0.420 1.545 0.916
H -0.760 -1.614 -1.633
H -2.117 1.193 1.222
C -0.321 0.938 -2.196
H -0.742 0.074 2.721
H -0.054 2.283 0.410
C 1.320 -0.722 0.809
C -1.113 -1.572 -0.596
H 1.746 -2.817 0.875
H 1.619 2.353 2.267
H -2.165 -1.865 -0.625
H -0.390 -3.558 -0.211
N 1.716 1.989 1.331
H -0.419 0.279 -3.056
C -1.046 -0.114 -0.102
H -0.690 -2.601 1.241
H 2.357 -0.397 0.740
H -2.398 0.401 -1.741
H -2.233 -0.483 3.035
C 0.440 0.318 0.112
H -0.209 1.952 -2.567
H 1.583 -2.203 -0.750

Structure: NC[C@]12CCCC[C@@]1(NN)[C@H]([N+](=O)[O-])CC2

36
C10H20N4O2
C 0.206 -0.250 -2.587
C -0.775 -2.043 -0.097
H 0.767 -1.167 -2.410
H -1.630 0.651 -1.942
C -1.976 0.100 0.548
H -0.170 -3.442 1.259
N 1.601 -0.657 0.158
H 1.420 -1.430 0.786
H -0.207 2.036 -0.756
H -0.004 -0.203 -3.656
H -1.728 -2.457 -0.445
C 1.047 0.956 -2.150
C -0.852 -0.521 -0.294
H 0.752 0.173 2.370
C 0.441 0.231 0.197
O 1.545 2.414 2.214
N -0.447 -2.469 1.269
H 2.678 0.642 1.296
H -2.861 -0.538 0.584
H -2.279 1.046 0.097
N 0.399 2.136 1.880
C -1.096 -0.291 -1.798
C 0.692 1.419 -0.735
C -1.383 0.380 1.927
O -0.475 2.959 1.664
N 2.832 -0.076 0.592
H 1.487 2.054 -0.343
H 3.260 0.375 -0.205
H -1.264 -2.420 1.863
H -1.445 -0.485 2.581
H 2.106 0.703 -2.205
C 0.091 0.679 1.672
H 0.004 -2.432 -0.752
H -1.874 1.211 2.426
H 0.888 1.794 -2.830
H -1.753 -1.077 -2.178

Structure: NC[C@]12CCCC[C@@]1(NN)[C@@H]([N+](=O)[O-])CC2

53
C15H29N5O3S
H 2.845 -1.160 -3.666
H -2.715 3.735 3.666
C -2.161 1.328 2.440
H -2.832 0.504 2.677
C 1.763 -1.559 -1.044
H 2.938 0.046 -1.829
H -4.132 4.227 2.633
H -1.656 1.625 3.362
N 0.087 1.677 1.494
H -0.801 -2.471 -2.004
C -2.968 2.468 1.870
C -0.761 -1.782 -1.161
H -0.538 2.946 -0.105
C -0.075 2.997 0.891
H -1.694 -1.216 -1.170
H -0.097 -1.900 -3.853
H -3.784 2.168 1.225
C 2.907 -0.542 -0.916
H 0.932 3.395 0.768
C -0.705 -2.654 0.088
C -1.085 0.818 1.481
O 0.546 -3.228 0.308
N 0.500 -0.220 -2.656
H 0.724 -0.584 -4.683
H 3.278 1.224 0.037
H 3.850 -1.096 -0.843
C 2.031 -1.878 -3.557
H 3.072 -2.973 -2.007
S -1.423 -1.872 1.566
C 2.084 -2.538 -2.181
H 0.852 1.199 1.020
C 1.643 -2.318 0.274
H -1.402 -3.489 -0.014
H -0.332 0.333 -2.815
C 0.438 -0.838 -1.331
C -2.280 3.760 1.501
O -2.758 -1.530 1.169
H 1.557 -1.617 1.105
H -0.172 -0.535 2.789
H 3.062 -0.003 1.065
O -1.170 -2.739 2.672
H 0.354 -0.023 -0.614
C 0.707 -1.157 -3.756
N -0.578 -0.504 1.862
N -0.862 3.929 1.664
H 2.160 -2.631 -4.335
H -0.589 3.892 2.636
H 2.525 -2.941 0.426
H 1.373 -3.366 -2.145
H -2.670 4.270 0.630
C -3.183 3.716 2.690
H -1.527 0.712 0.479
N 2.722 0.395 0.199

Structure: NC[C@]12CCCN[C@H]1C[C@H](S(=O)(=O)N[C@H]1C[C@H]3C[C@H]3NCN1)OC2

53
C15H29N5O3S
H 0.643 -1.024 -0.059
H -1.902 1.088 5.183
H -0.314 0.489 -1.699
H -1.233 -1.151 4.517
C -0.144 -1.380 1.932
H -2.469 -0.704 -1.774
H -1.137 -1.450 2.374
O -2.675 -2.074 0.339
C -0.937 0.969 4.688
H -0.240 1.649 5.187
C 0.049 1.297 0.959
H -2.290 -1.090 -4.264
H 1.508 1.225 -4.618
H -1.844 0.718 2.753
C 1.093 -0.725 -4.906
C -0.449 -0.468 4.849
H 1.647 1.800 3.941
N 0.772 -0.770 4.102
C -1.058 1.324 3.209
N 0.971 3.435 2.734
C 0.538 -0.839 -6.292
C 1.362 0.257 -2.841
H 1.019 1.238 0.443
H 1.559 -0.323 4.553
H 1.780 4.033 2.824
C -1.245 -1.402 -4.221
H 1.709 1.147 -2.319
H 0.325 3.719 3.458
C 0.724 -0.378 2.695
H 1.870 -0.618 -2.410
H 1.746 -0.465 2.310
H -1.211 -2.467 -4.453
H 1.388 -1.690 -4.505
H 0.589 -1.821 -6.740
C -0.689 -1.185 -2.791
N -1.743 -1.406 -1.816
S -1.435 -2.067 -0.364
N -0.095 0.157 -2.630
H 0.316 -2.366 1.984
H 0.063 -1.957 -2.597
O -0.839 0.346 0.377
H 0.644 -0.020 -6.989
C -0.308 -0.953 0.488
H -1.364 2.364 3.074
C -0.375 -0.565 -5.114
C 0.254 1.077 2.455
H 2.240 1.856 2.291
H -0.383 2.276 0.770
H -0.258 -0.698 5.896
O -0.679 -3.260 -0.573
H -0.654 0.479 -5.085
C 1.359 2.035 2.911
N 1.803 0.335 -4.234

Structure: NC[C@]12CCCN[C@H]1C[C@@H](S(=O)(=O)N[C@H]1C[C@@H]3C[C@H]3NCN1)OC2

53
C15H29N5O3S
C -1.915 3.010 2.367
H 1.759 -2.794 -1.905
H -3.101 4.899 2.208
H 0.528 -3.145 0.364
H -4.912 1.638 2.330
H 4.292 -1.512 -1.366
S -1.342 -1.991 1.128
H 0.748 0.670 -0.890
H -2.616 -0.262 0.595
H 1.444 0.856 -2.489
C 2.318 -1.130 -4.141
C 3.627 -0.935 -2.014
C 0.179 -2.119 0.184
H -3.914 0.449 4.201
H -3.529 3.088 3.878
C 2.335 -1.199 0.118
H -0.356 2.211 1.126
C -3.313 2.790 2.856
H 4.082 0.052 -2.102
N -3.905 1.572 2.378
C 1.282 -1.806 -2.017
H 2.374 -0.045 -4.277
H -1.779 -0.428 3.782
H -0.599 -0.936 -1.434
H -0.290 0.276 2.329
N -1.706 -0.415 1.010
C 3.562 -1.592 -3.397
H -1.228 3.450 3.075
O 1.063 -1.189 0.758
C 2.235 -0.805 -1.352
H 0.601 -2.221 -3.882
H -1.978 1.904 0.555
H 2.949 -0.485 0.659
H -0.673 -2.676 -1.700
O -1.023 -2.319 2.483
H 2.274 -1.568 -5.137
N 2.597 1.593 -0.831
N -2.067 0.417 3.306
C -3.040 3.879 1.861
C -1.316 0.530 2.077
H -3.371 3.712 0.846
H -3.910 -0.472 2.685
O -2.341 -2.721 0.410
C -0.058 -1.872 -1.296
H 3.541 -2.680 -3.300
H 2.084 2.412 -0.537
C -1.363 1.946 1.452
C -3.512 0.423 3.181
C 1.683 0.627 -1.448
H 4.454 -1.345 -3.973
H 2.776 -2.200 0.204
N 1.078 -1.460 -3.420
H 3.288 1.916 -1.494

Structure: NC[C@]12CCCN[C@@H]1C[C@H](S(=O)(=O)N[C@H]1C[C@H]3C[C@H]3NCN1)OC2

53
C15H29N5O3S
H -1.845 -1.269 2.156
C -0.895 -3.320 0.748
H 4.566 2.808 -3.134
H -0.937 -1.486 -0.118
C 3.175 3.975 -1.971
C 3.136 1.455 -2.250
H 0.553 2.752 0.942
H 2.671 3.836 0.018
N 2.333 1.338 1.476
C 4.009 2.712 -2.200
N -2.691 -0.065 0.734
H -3.429 -3.876 -0.239
H 4.753 2.621 -1.407
H 1.519 0.747 1.588
N -1.620 -2.146 0.233
H 0.953 2.782 -2.063
O 0.166 0.252 -0.260
H -3.428 0.056 0.058
N 2.205 3.879 -0.882
C 1.374 2.702 -1.050
C 3.006 1.090 0.206
C 1.162 0.268 -1.284
C 0.196 2.700 -0.083
H -2.695 -3.615 2.686
C -4.078 -4.831 1.583
H 3.890 1.727 0.195
H 2.544 1.468 -3.171
C -3.404 -3.509 1.874
H -0.660 -3.179 1.809
H -3.838 -5.622 2.276
S -1.823 1.261 1.041
O -1.097 1.025 2.248
C 2.172 1.380 -1.056
H 2.961 1.135 2.241
H 2.608 4.199 -2.879
O -2.694 2.379 0.878
H 3.825 4.829 -1.784
C -2.414 -1.399 1.227
H -4.424 -2.022 0.717
H -1.385 -5.025 -0.275
H -0.437 3.562 -0.281
N -1.613 -4.598 0.613
C -3.750 -2.081 1.576
H -4.205 -1.542 2.408
H 3.762 0.560 -2.289
H -1.197 1.472 -1.213
C -3.013 -4.291 0.672
H 0.049 -3.399 0.211
H 3.372 0.058 0.097
H 0.674 0.393 -2.260
H 1.634 -0.715 -1.256
H -5.078 -4.860 1.174
C -0.618 1.427 -0.282

Structure: NC[C@]12CCCN[C@@H]1C[C@H](S(=O)(=O)N[C@H]1C[C@H]3C[C@@H]3NCN1)OC2